**Bond dissociation enthalpies of CCC#C[Si](C)(C)C (calculated, gas phase, 298.15 K, ±1.9 kJ/mol)**

bond: radicals formed, bond dissociation enthalpy (kJ/mol)
C-C: methyl radical ([CH3]) + [CH2]C#C[Si](C)(C)C, 326
C-H: C[CH]C#C[Si](C)(C)C + hydrogen atom ([H]), 366
C-Si: CCC#C[Si](C)C + methyl radical ([CH3]), 385
C-H: [CH2][Si](C)(C)C#CCC + hydrogen atom ([H]), 426
C-H: [CH2]CC#C[Si](C)(C)C + hydrogen atom ([H]), 428
C-C: ethyl radical ([CH2]C) + [C]#C[Si](C)(C)C, 513
C-Si: [C]#CCC + C[Si](C)C, 559